# Conformers of N[C@@H]1COCC[C@@H]1OC(F)(F)F, calculated (isolated molecules, atoms numbered as in the SMILES, hydrogens last, from a machine-learned potential, ±0.4 kJ/mol)

conformer  shape                                                                                         energy above the lowest (kJ/mol)
1          H13-N1-C2-C3 168°; C6-C7-O8-C9 133°; C7-O8-C9-F10 176°; N1 on C2 axial; O8 on C7 equatorial   0.0
2          H13-N1-C2-C3 71°; C6-C7-O8-C9 105°; C7-O8-C9-F10 63°; N1 on C2 equatorial; O8 on C7 axial     0.3
3          H13-N1-C2-C3 -55°; C6-C7-O8-C9 103°; C7-O8-C9-F10 -178°; N1 on C2 axial; O8 on C7 equatorial  7.1
4          H13-N1-C2-C3 24°; C6-C7-O8-C9 172°; C7-O8-C9-F10 -166°; N1 on C2 axial; O8 on C7 equatorial   10.9
5          H13-N1-C2-C3 65°; C6-C7-O8-C9 142°; C7-O8-C9-F10 108°; N1 on C2 equatorial; O8 on C7 axial    13.8